# Bond dissociation enthalpy by substituent, calculated (gas phase, 298.15 K, ±0.5 kcal/mol)

substituent,molecule,product,bond dissociation enthalpy (kcal/mol)
tert-butyl,C#CCC(N)CC(C)(C)C,C#CCC(N)[CH]C(C)(C)C + [H],98.6
carbamoyl,C#CCC(N)CC(N)=O,C#CCC(N)[CH]C(N)=O + [H],96.5
aminomethyl,C#CCC(N)CCN,C#CCC(N)[CH]CN + [H],99.9
benzyl,C#CCC(N)CCc1ccccc1,C#CCC(N)[CH]Cc1ccccc1 + [H],99.8
H,C#CCC(C)N,C#CCC([CH2])N + [H],102.3

substituent,molecule,product,bond dissociation enthalpy (kcal/mol)
mercapto,CS(=O)(=O)CC(S)Cl,CS(=O)(=O)C[CH]S + [Cl],73.6
H,CS(=O)(=O)CCCl,[CH2]CS(C)(=O)=O + [Cl],82.3
dimethylphosphino,CP(C)C(Cl)CS(C)(=O)=O,CP(C)[CH]CS(C)(=O)=O + [Cl],77.0
phenyl,CS(=O)(=O)CC(Cl)c1ccccc1,CS(=O)(=O)C[CH]c1ccccc1 + [Cl],70.8
isopropenyl,C=C(C)C(Cl)CS(C)(=O)=O,C=C(C)[CH]CS(C)(=O)=O + [Cl],69.1

substituent,molecule,product,bond dissociation enthalpy (kcal/mol)
nitrosooxy,O=CCCCCON=O,[CH2]CCC=O + [CH2]ON=O,88.3
hydroxy,O=CCCCCO,[CH2]CCC=O + [CH2]O,86.4
H,CCCCC=O,[CH3] + [CH2]CCC=O,89.5
methyl,CCCCCC=O,[CH2]C + [CH2]CCC=O,88.5
trifluoromethyl,O=CCCCCC(F)(F)F,[CH2]CCC=O + [CH2]C(F)(F)F,93.0